Electron affinities of radicals (calculated, gas phase, 298.15 K, ±0.5 kcal/mol)

radical                            anion                               electron affinity (kcal/mol)
[CH2]C(=O)C1CCCC(C)N1              [CH2-]C(=O)C1CCCC(C)N1              46.1
CC(=O)C1CCCC(C)[N]1                CC(=O)C1CCCC(C)[N-]1                31.4
[O]S(=O)(=O)OCC(O)CCl              O=S(=O)([O-])OCC(O)CCl              122.8
C=C(C=N[O])c1ncnc2nnccc12          C=C(C=N[O-])c1ncnc2nnccc12          57.7
ClC#CC1=C[N]N=N1                   ClC#Cc1c[n-]nn1                     84.9
COc1ccc(C=CC=C[NH])cc1             COc1ccc(C=CC=C[NH-])cc1             37.5
[O]c1cccc([N+](=O)[O-])c1          O=[N+]([O-])c1cccc([O-])c1          69.3
N#CN1CC[N]CC1                      N#CN1CC[N-]CC1                      33.6
[O]c1ccc(Cc2ccccc2)c(Br)c1         [O-]c1ccc(Cc2ccccc2)c(Br)c1         61.4
[CH2]S(=O)(=O)CC(=O)C=CCCc1ccccc1  [CH2-]S(=O)(=O)CC(=O)C=CCCc1ccccc1  56.3
CS(=O)(=O)[CH]C(=O)C=CCCc1ccccc1   CS(=O)(=O)[CH-]C(=O)C=CCCc1ccccc1   75.9